**Bond lengths and angles, computed (isolated molecules, atoms numbered as in the SMILES, hydrogens last)**

CO[C@]12CC[C@@H](COC(=O)C3CCCCCC3)N[C@H]1SCNC2

| bond | length (Å) |
| --- | --- |
| C1-O2 | 1.410 |
| O2-C3 | 1.425 |
| C3-C4 | 1.545 |
| C4-C5 | 1.522 |
| C5-C6 | 1.532 |
| C6-C7 | 1.519 |
| C7-O8 | 1.435 |
| O8-C9 | 1.349 |
| C9=O10 | 1.205 |
| C9-C11 | 1.509 |
| C11-C12 | 1.530 |
| C12-C13 | 1.529 |
| C13-C14 | 1.531 |
| C14-C15 | 1.530 |
| C15-C16 | 1.528 |
| C16-C17 | 1.525 |
| C6-N18 | 1.470 |
| N18-C19 | 1.458 |
| C19-S20 | 1.805 |
| S20-C21 | 1.825 |
| C21-N22 | 1.440 |
| N22-C23 | 1.453 |
| C19-C3 | 1.538 |
| C23-C3 | 1.532 |
| C17-C11 | 1.540 |

| angle | value (degrees) |
| --- | --- |
| C1-O2-C3 | 116.6 |
| O2-C3-C4 | 111.6 |
| O2-C3-C19 | 103.8 |
| O2-C3-C23 | 112.7 |
| C4-C3-C19 | 108.2 |
| C4-C3-C23 | 108.3 |
| C19-C3-C23 | 112.2 |
| C3-C4-C5 | 112.1 |
| C4-C5-C6 | 110.6 |
| C5-C6-C7 | 112.1 |
| C5-C6-N18 | 109.3 |
| C7-C6-N18 | 106.7 |
| C6-C7-O8 | 111.2 |
| C7-O8-C9 | 115.5 |

CO[C@]12CC[C@H](F)[C@H](C=O)[C@](NN)(C(C)=O)[C@@]1(F)[C@H]([N+](=O)[O-])N2

| bond | length (Å) |
| --- | --- |
| C1-O2 | 1.427 |
| O2-C3 | 1.400 |
| C3-C4 | 1.516 |
| C4-C5 | 1.517 |
| C5-C6 | 1.509 |
| C6-F7 | 1.394 |
| C6-C8 | 1.534 |
| C8-C9 | 1.524 |
| C9=O10 | 1.204 |
| C8-C11 | 1.556 |
| C11-N12 | 1.473 |
| N12-N13 | 1.426 |
| C11-C14 | 1.557 |
| C14-C15 | 1.502 |
| C14=O16 | 1.210 |
| C11-C17 | 1.544 |
| C17-F18 | 1.368 |
| C17-C19 | 1.548 |
| C19-N20 | 1.512 |
| N20=O21 | 1.216 |
| N20-O22 | 1.221 |
| C19-N23 | 1.437 |
| C17-C3 | 1.579 |
| N23-C3 | 1.470 |

| angle | value (degrees) |
| --- | --- |
| C1-O2-C3 | 116.2 |
| O2-C3-C4 | 111.6 |
| O2-C3-C17 | 109.1 |
| O2-C3-N23 | 107.7 |
| C4-C3-C17 | 122.6 |
| C4-C3-N23 | 115.6 |
| C17-C3-N23 | 87.4 |
| C3-C4-C5 | 115.1 |
| C4-C5-C6 | 117.2 |
| C5-C6-F7 | 110.3 |
| C5-C6-C8 | 118.0 |
| F7-C6-C8 | 108.4 |
| C6-C8-C9 | 103.9 |
| C6-C8-C11 | 119.2 |

CO[C@]12CC[C@H](F)[C@H](C=O)[C@@](NN)(C(C)=O)[C@@]1(F)[C@H]([N+](=O)[O-])N2

| bond | length (Å) |
| --- | --- |
| C1-O2 | 1.420 |
| O2-C3 | 1.401 |
| C3-C4 | 1.518 |
| C4-C5 | 1.522 |
| C5-C6 | 1.515 |
| C6-F7 | 1.396 |
| C6-C8 | 1.526 |
| C8-C9 | 1.525 |
| C9=O10 | 1.206 |
| C8-C11 | 1.557 |
| C11-N12 | 1.454 |
| N12-N13 | 1.429 |
| C11-C14 | 1.539 |
| C14-C15 | 1.502 |
| C14=O16 | 1.212 |
| C11-C17 | 1.549 |
| C17-F18 | 1.376 |
| C17-C19 | 1.550 |
| C19-N20 | 1.526 |
| N20=O21 | 1.209 |
| N20-O22 | 1.227 |
| C19-N23 | 1.429 |
| C17-C3 | 1.576 |
| N23-C3 | 1.468 |

| angle | value (degrees) |
| --- | --- |
| C1-O2-C3 | 115.1 |
| O2-C3-C4 | 110.2 |
| O2-C3-C17 | 107.1 |
| O2-C3-N23 | 113.0 |
| C4-C3-C17 | 121.5 |
| C4-C3-N23 | 114.5 |
| C17-C3-N23 | 89.0 |
| C3-C4-C5 | 113.3 |
| C4-C5-C6 | 112.8 |
| C5-C6-F7 | 107.4 |
| C5-C6-C8 | 118.9 |
| F7-C6-C8 | 105.2 |
| C6-C8-C9 | 111.7 |
| C6-C8-C11 | 115.9 |

CO[C@]12CC[C@H](NC(=O)[C@H]3OC[C@H]4NCC[C@H]43)[C@H]1CO2

| bond | length (Å) |
| --- | --- |
| C1-O2 | 1.419 |
| O2-C3 | 1.377 |
| C3-C4 | 1.515 |
| C4-C5 | 1.530 |
| C5-C6 | 1.533 |
| C6-N7 | 1.453 |
| N7-C8 | 1.346 |
| C8=O9 | 1.222 |
| C8-C10 | 1.513 |
| C10-O11 | 1.424 |
| O11-C12 | 1.425 |
| C12-C13 | 1.519 |
| C13-N14 | 1.466 |
| N14-C15 | 1.465 |
| C15-C16 | 1.529 |
| C16-C17 | 1.536 |
| C6-C18 | 1.529 |
| C18-C19 | 1.526 |
| C19-O20 | 1.447 |
| C18-C3 | 1.556 |
| O20-C3 | 1.444 |
| C17-C10 | 1.538 |
| C17-C13 | 1.562 |

| angle | value (degrees) |
| --- | --- |
| C1-O2-C3 | 114.6 |
| O2-C3-C4 | 110.1 |
| O2-C3-C18 | 122.0 |
| O2-C3-O20 | 113.2 |
| C4-C3-C18 | 107.6 |
| C4-C3-O20 | 111.6 |
| C18-C3-O20 | 90.9 |
| C3-C4-C5 | 103.2 |
| C4-C5-C6 | 104.3 |
| C5-C6-N7 | 109.3 |
| C5-C6-C18 | 104.2 |
| N7-C6-C18 | 110.8 |
| C6-N7-C8 | 121.6 |
| N7-C8-O9 | 123.9 |

CO[C@]12CC[C@H](NO)[C@@]1(NN)CC2

| bond | length (Å) |
| --- | --- |
| C1-O2 | 1.414 |
| O2-C3 | 1.415 |
| C3-C4 | 1.532 |
| C4-C5 | 1.529 |
| C5-C6 | 1.527 |
| C6-N7 | 1.447 |
| N7-O8 | 1.434 |
| C6-C9 | 1.555 |
| C9-N10 | 1.452 |
| N10-N11 | 1.438 |
| C9-C12 | 1.548 |
| C12-C13 | 1.548 |
| C9-C3 | 1.566 |
| C13-C3 | 1.544 |

| angle | value (degrees) |
| --- | --- |
| C1-O2-C3 | 113.3 |
| O2-C3-C4 | 113.2 |
| O2-C3-C9 | 113.4 |
| O2-C3-C13 | 115.6 |
| C4-C3-C9 | 103.9 |
| C4-C3-C13 | 117.5 |
| C9-C3-C13 | 90.1 |
| C3-C4-C5 | 104.0 |
| C4-C5-C6 | 103.3 |
| C5-C6-N7 | 111.6 |
| C5-C6-C9 | 103.7 |
| N7-C6-C9 | 117.8 |
| C6-N7-O8 | 108.9 |
| C6-C9-N10 | 113.7 |

CO[C@]12CC[C@@H](NO)[C@]1(NN)CC2

| bond | length (Å) |
| --- | --- |
| C1-O2 | 1.409 |
| O2-C3 | 1.438 |
| C3-C4 | 1.520 |
| C4-C5 | 1.573 |
| C5-C6 | 1.572 |
| C6-N7 | 1.460 |
| N7-O8 | 1.441 |
| C6-C9 | 1.528 |
| C9-N10 | 1.471 |
| N10-N11 | 1.442 |
| C9-C12 | 1.550 |
| C12-C13 | 1.569 |
| C9-C3 | 1.524 |
| C13-C3 | 1.553 |

| angle | value (degrees) |
| --- | --- |
| C1-O2-C3 | 113.0 |
| O2-C3-C4 | 107.1 |
| O2-C3-C9 | 105.7 |
| O2-C3-C13 | 106.1 |
| C4-C3-C9 | 102.7 |
| C4-C3-C13 | 140.6 |
| C9-C3-C13 | 88.1 |
| C3-C4-C5 | 99.4 |
| C4-C5-C6 | 108.6 |
| C5-C6-N7 | 110.3 |
| C5-C6-C9 | 100.2 |
| N7-C6-C9 | 112.4 |
| C6-N7-O8 | 107.1 |
| C6-C9-N10 | 111.0 |